Proton affinities of C#Cc1cccc(NCC(C)C)c1 (computed, gas phase, 298.15 K, machine-learned potential, ±0.02 eV)

| ion formed | atom | proton affinity (eV) |
| --- | --- | --- |
| C#Cc1cccc([NH2+]CC(C)C)c1 | N | 9.579 |